Conformers (computed, gas phase, atoms numbered as in the SMILES, hydrogens last, machine-learned potential, ±0.1 kcal/mol):

CC(C)(C)N1CCO[C@H](c2ccccc2)C1:

{"conformer": "1", "shape": "C1-C2-N5-C6 -59°; O8-C9-C10-C11 -28°; C2 on N5 equatorial; C10 on C9 equatorial", "energy_above_the_lowest_kcal_per_mol": 0.00}
{"conformer": "2", "shape": "C1-C2-N5-C6 -56°; O8-C9-C10-C11 37°; C2 on N5 equatorial; C10 on C9 equatorial", "energy_above_the_lowest_kcal_per_mol": 1.74}
{"conformer": "3", "shape": "C1-C2-N5-C6 168°; O8-C9-C10-C11 -140°; C2 on N5 equatorial; C10 on C9 axial", "energy_above_the_lowest_kcal_per_mol": 2.26}
{"conformer": "4", "shape": "C1-C2-N5-C6 -74°; O8-C9-C10-C11 148°", "energy_above_the_lowest_kcal_per_mol": 6.65}

CC(C)[C@H]1CN(C#N)CCO1:

{"conformer": "1", "shape": "C1-C2-C4-C5 179°", "energy_above_the_lowest_kcal_per_mol": 0.00}
{"conformer": "2", "shape": "C1-C2-C4-C5 64°", "energy_above_the_lowest_kcal_per_mol": 0.66}
{"conformer": "3", "shape": "C1-C2-C4-C5 59°", "energy_above_the_lowest_kcal_per_mol": 6.64}
{"conformer": "4", "shape": "C1-C2-C4-C5 -56°", "energy_above_the_lowest_kcal_per_mol": 6.74}

CC(C)[C@H]1CN(C(=O)O)CCO1:

{"conformer": "1", "shape": "C1-C2-C4-C5 -179°; C5-N6-C7-O8 172°; N6-C7-O9-H23 -178°", "energy_above_the_lowest_kcal_per_mol": 0.00}
{"conformer": "2", "shape": "C1-C2-C4-C5 -63°; C5-N6-C7-O8 -7°; N6-C7-O9-H23 179°", "energy_above_the_lowest_kcal_per_mol": 0.56}
{"conformer": "3", "shape": "C1-C2-C4-C5 66°; C5-N6-C7-O8 172°; N6-C7-O9-H23 -178°", "energy_above_the_lowest_kcal_per_mol": 0.69}
{"conformer": "4", "shape": "C1-C2-C4-C5 179°; C5-N6-C7-O8 -7°; N6-C7-O9-H23 179°", "energy_above_the_lowest_kcal_per_mol": 4.76}
{"conformer": "5", "shape": "C1-C2-C4-C5 -178°; C5-N6-C7-O8 4°; N6-C7-O9-H23 -179°", "energy_above_the_lowest_kcal_per_mol": 4.93}

CC(C)[C@H]1CN(C(F)(F)F)CCO1:

{"conformer": "1", "shape": "C1-C2-C4-C5 -62°; C5-N6-C7-F8 -177°; C2 on C4 equatorial; C7 on N6 equatorial", "energy_above_the_lowest_kcal_per_mol": 0.00}
{"conformer": "2", "shape": "C1-C2-C4-C5 -59°; C5-N6-C7-F8 -177°; C2 on C4 equatorial; C7 on N6 equatorial", "energy_above_the_lowest_kcal_per_mol": 0.16}
{"conformer": "3", "shape": "C1-C2-C4-C5 60°; C5-N6-C7-F8 179°", "energy_above_the_lowest_kcal_per_mol": 6.17}
{"conformer": "4", "shape": "C1-C2-C4-C5 177°; C5-N6-C7-F8 -51°", "energy_above_the_lowest_kcal_per_mol": 6.39}
{"conformer": "5", "shape": "C1-C2-C4-C5 -57°; C5-N6-C7-F8 178°", "energy_above_the_lowest_kcal_per_mol": 6.46}

CC(C)[C@H]1CN(C(N)=O)CCO1:

{"conformer": "1", "shape": "C1-C2-C4-C5 58°; C5-N6-C7-N8 27°; N6-C7-N8-H23 167°", "energy_above_the_lowest_kcal_per_mol": 0.00}
{"conformer": "2", "shape": "C1-C2-C4-C5 58°; C5-N6-C7-N8 168°; N6-C7-N8-H23 -38°", "energy_above_the_lowest_kcal_per_mol": 0.01}
{"conformer": "3", "shape": "C1-C2-C4-C5 -180°; C5-N6-C7-N8 -6°; N6-C7-N8-H23 171°", "energy_above_the_lowest_kcal_per_mol": 0.02}
{"conformer": "4", "shape": "C1-C2-C4-C5 173°; C5-N6-C7-N8 -173°; N6-C7-N8-H23 -35°", "energy_above_the_lowest_kcal_per_mol": 0.47}
{"conformer": "5", "shape": "C1-C2-C4-C5 65°; C5-N6-C7-N8 -26°; N6-C7-N8-H23 -33°", "energy_above_the_lowest_kcal_per_mol": 0.64}

CC(C)[C@H]1CN(C2CC2)CCO1:

{"conformer": "1", "shape": "C1-C2-C4-C5 -63°; C5-N6-C7-C8 -154°; C2 on C4 equatorial; C7 on N6 equatorial", "energy_above_the_lowest_kcal_per_mol": 0.00}
{"conformer": "2", "shape": "C1-C2-C4-C5 66°; C5-N6-C7-C8 -153°; C2 on C4 equatorial; C7 on N6 equatorial", "energy_above_the_lowest_kcal_per_mol": 0.17}
{"conformer": "3", "shape": "C1-C2-C4-C5 62°; C5-N6-C7-C8 84°; C2 on C4 axial; C7 on N6 equatorial", "energy_above_the_lowest_kcal_per_mol": 1.51}
{"conformer": "4", "shape": "C1-C2-C4-C5 -179°; C5-N6-C7-C8 72°; C2 on C4 equatorial; C7 on N6 equatorial", "energy_above_the_lowest_kcal_per_mol": 3.74}
{"conformer": "5", "shape": "C1-C2-C4-C5 179°; C5-N6-C7-C8 -23°; C2 on C4 equatorial; C7 on N6 equatorial", "energy_above_the_lowest_kcal_per_mol": 3.77}